# Reaction enthalpies from bond strengths, calculated (isolated molecules, 298.15 K, bond dissociation enthalpies in kJ/mol, ±2 kJ/mol)

CNc1nocc1Cl + Cl → Clc1conc1Cl + CN; broken C-N in CNc1nocc1Cl 460.4, Cl-H in Cl 431.1; formed C-Cl in Clc1conc1Cl 413.3, N-H in CN 416.3; ΔH 891.5 - 829.6 = 61.9 kJ/mol